**Enthalpies of homolysis of CN(c1nncn1CCO)C1CCCCc2nc[nH]c21 (computed, isolated molecules, 298.15 K, some bonds left out, machine-learned potential, ±0.03 eV)**

bond: radicals formed | enthalpy of homolysis (eV)
C-N: methyl radical, [CH3] + OCCn1cnnc1[N]C1CCCCc2nc[nH]c21 | 2.887
C-N: C[N]C1CCCCc2nc[nH]c21 + OCCn1[c]nnc1 | 4.672
C-N: CN(C1=NN=C[N]1)C1CCCCc2nc[nH]c21 + [CH2]CO | 3.070
C-C: [CH2]n1cnnc1N(C)C1CCCCc2nc[nH]c21 + [CH2]O | 3.701
C-O: [CH2]Cn1cnnc1N(C)C1CCCCc2nc[nH]c21 + hydroxyl radical, [OH] | 4.159
C-H: [CH2]N(c1nncn1CCO)C1CCCCc2nc[nH]c21 + hydrogen atom, [H] | 4.053
C-H: CN(c1nn[c]n1CCO)C1CCCCc2nc[nH]c21 + hydrogen atom, [H] | 5.151
C-H: CN(c1nncn1[CH]CO)C1CCCCc2nc[nH]c21 + hydrogen atom, [H] | 4.365
C-H: CN(c1nncn1C[CH]O)C1CCCCc2nc[nH]c21 + hydrogen atom, [H] | 4.074
O-H: CN(c1nncn1CC[O])C1CCCCc2nc[nH]c21 + hydrogen atom, [H] | 4.586
C-H: CN([C]1CCCCc2nc[nH]c21)c1nncn1CCO + hydrogen atom, [H] | 3.604
C-H: CN(c1nncn1CCO)C1[CH]CCCc2nc[nH]c21 + hydrogen atom, [H] | 4.240
C-H: CN(c1nncn1CCO)C1C[CH]CCc2nc[nH]c21 + hydrogen atom, [H] | 4.210
C-H: CN(c1nncn1CCO)C1CC[CH]Cc2nc[nH]c21 + hydrogen atom, [H] | 4.280
C-H: CN(c1nncn1CCO)C1CCC[CH]c2nc[nH]c21 + hydrogen atom, [H] | 3.744
C-H: CN(c1nncn1CCO)C1CCCCc2n[c][nH]c21 + hydrogen atom, [H] | 5.062
N-H: CN(c1nncn1CCO)C1CCCCC2=C1[N]C=N2 + hydrogen atom, [H] | 4.197